Relaxed molecules, calculated positions (Å). Atoms in the order of the SMILES, hydrogens last

F1: at (2.881, 0.867, 0.119)
C2: at (1.765, 1.139, -0.563)
F3: at (2.036, 0.935, -1.863)
F4: at (1.523, 2.452, -0.426)
C5: at (0.604, 0.328, -0.114)
C6: at (0.626, -0.569, 0.871)
C7: at (-0.741, -1.146, 1.105)
C8: at (-1.520, -0.718, -0.153)
C9: at (-0.768, 0.509, -0.704)
H10: at (1.498, -0.815, 1.459)
H11: at (-0.727, -2.226, 1.242)
H12: at (-1.170, -0.715, 2.014)
H13: at (-2.568, -0.509, 0.050)
H14: at (-1.477, -1.520, -0.888)
H15: at (-0.758, 0.542, -1.792)
H16: at (-1.204, 1.448, -0.354)

Bonds of each atom but hydrogen, with their lengths:
F1: C2 1.336
C2: F1 1.336, F3 1.344, F4 1.342, C5 1.486
F3: C2 1.344
F4: C2 1.342
C5: C2 1.486, C6 1.332, C9 1.504
C6: C5 1.332, C7 1.502, H10 1.080
C7: C6 1.502, C8 1.540, H11 1.089, H12 1.094
C8: C7 1.540, C9 1.541, H13 1.088, H14 1.089
C9: C5 1.504, C8 1.541, H15 1.089, H16 1.093

Double bond: C5=C6

SMILES: FC(F)(F)C1=CCCC1


C1: at (0.424, -1.749, 2.501)
O2: at (-0.724, -1.967, 1.711)
C3: at (-1.489, -0.786, 1.535)
C4: at (-0.773, 0.269, 0.762)
C5: at (-0.498, 1.546, 1.168)
N6: at (0.173, 2.220, 0.172)
C7: at (0.352, 1.376, -0.899)
C8: at (0.976, 1.598, -2.127)
C9: at (1.006, 0.542, -3.021)
C10: at (0.434, -0.703, -2.704)
C11: at (-0.180, -0.918, -1.483)
C12: at (-0.230, 0.137, -0.562)
H13: at (0.918, -2.710, 2.616)
H14: at (1.110, -1.043, 2.026)
H15: at (0.152, -1.362, 3.489)
H16: at (-2.384, -1.109, 1.006)
H17: at (-1.794, -0.385, 2.510)
H18: at (-0.737, 2.033, 2.097)
H19: at (0.478, 3.172, 0.220)
H20: at (1.422, 2.551, -2.373)
H21: at (1.482, 0.676, -3.982)
H22: at (0.481, -1.504, -3.428)
H23: at (-0.605, -1.881, -1.234)

Bonds of each atom but hydrogen, with their lengths:
C1: O2 1.411, H13 1.087, H14 1.093, H15 1.095
O2: C1 1.411, C3 1.418
C3: O2 1.418, C4 1.491, H16 1.089, H17 1.097
C4: C3 1.491, C5 1.368, C12 1.437
C5: C4 1.368, N6 1.377, H18 1.076
N6: C5 1.377, C7 1.375, H19 1.001
C7: N6 1.375, C8 1.395, C12 1.410
C8: C7 1.395, C9 1.384, H20 1.081
C9: C8 1.384, C10 1.406, H21 1.081
C10: C9 1.406, C11 1.383, H22 1.081
C11: C10 1.383, C12 1.401, H23 1.082
C12: C4 1.437, C7 1.410, C11 1.401

Aromatic bonds: C4:C5, C4:C12, C5:N6, N6:C7, C7:C8, C7:C12, C8:C9, C9:C10, C10:C11, C11:C12

SMILES: COCc1c[nH]c2ccccc12


N1: at (2.329, -0.151, -0.053)
C2: at (1.538, -1.036, 0.606)
O3: at (1.849, -1.543, 1.668)
C4: at (0.213, -1.354, -0.063)
C5: at (-0.941, -0.641, 0.647)
C6: at (-0.841, 0.880, 0.546)
Cl7: at (-2.162, 1.645, 1.458)
C8: at (-0.841, 1.313, -0.903)
O9: at (0.175, 1.524, -1.519)
O10: at (-2.054, 1.353, -1.455)
H11: at (3.156, 0.162, 0.421)
H12: at (1.947, 0.418, -0.790)
H13: at (0.237, -1.103, -1.122)
H14: at (0.063, -2.428, 0.029)
H15: at (-1.895, -0.957, 0.226)
H16: at (-0.934, -0.906, 1.704)
H17: at (0.088, 1.235, 0.982)
H18: at (-1.929, 1.591, -2.384)

Bonds of each atom but hydrogen, with their lengths:
N1: C2 1.358, H11 1.003, H12 1.006
C2: N1 1.358, O3 1.217, C4 1.518
O3: C2 1.217
C4: C2 1.518, C5 1.531, H13 1.089, H14 1.088
C5: C4 1.531, C6 1.528, H15 1.090, H16 1.090
C6: C5 1.528, Cl7 1.778, C8 1.512, H17 1.086
Cl7: C6 1.778
C8: C6 1.512, O9 1.207, O10 1.333
O9: C8 1.207
O10: C8 1.333, H18 0.967

Double bonds: C2=O3, C8=O9

SMILES: NC(=O)CC[C@H](Cl)C(=O)O


C1: at (0.517, -2.047, -1.994)
C2: at (-0.042, -1.527, -0.896)
C3: at (-1.530, -1.622, -0.682)
O4: at (-2.094, -0.374, -0.303)
C5: at (-1.978, 0.581, -1.278)
C6: at (-1.650, 1.841, -1.003)
C7: at (-1.287, 2.353, 0.353)
C8: at (0.748, -0.836, 0.146)
C9: at (1.847, -0.048, -0.206)
C10: at (2.595, 0.605, 0.766)
C11: at (2.251, 0.488, 2.108)
C12: at (1.151, -0.283, 2.470)
C13: at (0.401, -0.931, 1.496)
H14: at (-0.092, -2.506, -2.761)
H15: at (1.587, -2.042, -2.141)
H16: at (-1.769, -2.304, 0.133)
H17: at (-2.008, -1.996, -1.592)
H18: at (-2.202, 0.244, -2.285)
H19: at (-1.653, 2.532, -1.836)
H20: at (-2.010, 3.093, 0.702)
H21: at (-0.311, 2.838, 0.331)
H22: at (-1.248, 1.542, 1.076)
H23: at (2.096, 0.073, -1.251)
H24: at (3.438, 1.216, 0.475)
H25: at (2.828, 1.000, 2.865)
H26: at (0.871, -0.373, 3.510)
H27: at (-0.459, -1.515, 1.793)

Bonds of each atom but hydrogen, with their lengths:
C1: C2 1.337, H14 1.082, H15 1.080
C2: C1 1.337, C3 1.506, C8 1.479
C3: C2 1.506, O4 1.421, H16 1.089, H17 1.094
O4: C3 1.421, C5 1.370
C5: O4 1.370, C6 1.331, H18 1.085
C6: C5 1.331, C7 1.494, H19 1.082
C7: C6 1.494, H20 1.092, H21 1.090, H22 1.087
C8: C2 1.479, C9 1.397, C13 1.397
C9: C8 1.397, C10 1.389, H23 1.081
C10: C9 1.389, C11 1.390, H24 1.081
C11: C10 1.390, C12 1.391, H25 1.081
C12: C11 1.391, C13 1.390, H26 1.081
C13: C8 1.397, C12 1.390, H27 1.081

Double bonds: C1=C2, C5=C6
Aromatic bonds: C8:C9, C8:C13, C9:C10, C10:C11, C11:C12, C12:C13

SMILES: C=C(CO/C=C\C)c1ccccc1


C1: at (-1.253, -1.145, -3.358)
O2: at (-1.203, -0.359, -2.185)
O3: at (0.111, -0.613, -1.617)
C4: at (-0.104, -1.233, -0.347)
C5: at (1.288, -1.596, 0.150)
C6: at (2.119, -0.359, 0.478)
C7: at (1.388, 0.560, 1.449)
C8: at (0.019, 0.952, 0.899)
C9: at (-0.727, 1.821, 1.891)
N10: at (-1.279, 2.952, 1.376)
O11: at (-0.835, 1.524, 3.066)
C12: at (-0.819, -0.297, 0.614)
H13: at (-0.474, -0.846, -4.058)
H14: at (-2.233, -0.950, -3.785)
H15: at (-1.153, -2.206, -3.123)
H16: at (-0.700, -2.136, -0.504)
H17: at (1.161, -2.202, 1.049)
H18: at (1.787, -2.215, -0.596)
H19: at (2.340, 0.184, -0.443)
H20: at (3.076, -0.666, 0.903)
H21: at (1.239, 0.060, 2.409)
H22: at (1.981, 1.455, 1.644)
H23: at (0.155, 1.497, -0.038)
H24: at (-1.854, 3.517, 1.973)
H25: at (-1.244, 3.149, 0.395)
H26: at (-1.789, -0.024, 0.201)
H27: at (-0.994, -0.825, 1.554)

Bonds of each atom but hydrogen, with their lengths:
C1: O2 1.413, H13 1.089, H14 1.087, H15 1.091
O2: C1 1.413, O3 1.454
O3: O2 1.454, C4 1.430
C4: O3 1.430, C5 1.522, C12 1.520, H16 1.093
C5: C4 1.522, C6 1.526, H17 1.092, H18 1.090
C6: C5 1.526, C7 1.524, H19 1.092, H20 1.091
C7: C6 1.524, C8 1.527, H21 1.093, H22 1.091
C8: C7 1.527, C9 1.515, C12 1.531, H23 1.092
C9: C8 1.515, N10 1.360, O11 1.217
N10: C9 1.360, H24 1.003, H25 1.001
O11: C9 1.217
C12: C4 1.520, C8 1.531, H26 1.089, H27 1.092

Double bond: C9=O11

SMILES: COO[C@H]1CCC[C@H](C(N)=O)C1


C1: at (-0.997, 1.629, 2.827)
C2: at (-1.822, 1.141, 1.902)
C3: at (-1.408, 0.500, 0.634)
C4: at (-1.283, 1.328, -0.625)
C5: at (-0.059, 0.749, 0.028)
C6: at (0.679, -0.372, -0.615)
C7: at (1.094, -1.477, 0.125)
C8: at (1.798, -2.493, -0.508)
N9: at (2.113, -2.484, -1.807)
C10: at (1.713, -1.422, -2.510)
C11: at (1.003, -0.357, -1.968)
H12: at (-1.379, 2.099, 3.722)
H13: at (0.078, 1.568, 2.718)
H14: at (-2.893, 1.212, 2.065)
H15: at (-1.809, -0.493, 0.472)
H16: at (-1.443, 2.392, -0.532)
H17: at (-1.619, 0.883, -1.550)
H18: at (0.569, 1.459, 0.551)
H19: at (0.864, -1.548, 1.179)
H20: at (2.124, -3.361, 0.050)
H21: at (1.972, -1.424, -3.562)
H22: at (0.705, 0.473, -2.594)

Bonds of each atom but hydrogen, with their lengths:
C1: C2 1.332, H12 1.081, H13 1.082
C2: C1 1.332, C3 1.480, H14 1.086
C3: C2 1.480, C4 1.512, C5 1.500, H15 1.083
C4: C3 1.512, C5 1.503, H16 1.080, H17 1.080
C5: C3 1.500, C4 1.503, C6 1.488, H18 1.083
C6: C5 1.488, C7 1.393, C11 1.391
C7: C6 1.393, C8 1.389, H19 1.081
C8: C7 1.389, N9 1.337, H20 1.082
N9: C8 1.337, C10 1.335
C10: N9 1.335, C11 1.390, H21 1.083
C11: C6 1.391, C10 1.390, H22 1.081

Double bond: C1=C2
Aromatic bonds: C6:C7, C6:C11, C7:C8, C8:N9, N9:C10, C10:C11

SMILES: C=C[C@H]1C[C@@H]1c1ccncc1


C1: at (0.134, 0.590, 3.850)
O2: at (-0.184, 0.415, 2.464)
C3: at (0.870, 0.137, 1.685)
O4: at (2.002, 0.036, 2.084)
C5: at (0.476, -0.030, 0.276)
C6: at (1.343, -0.318, -0.751)
C7: at (0.681, -0.415, -1.991)
C8: at (-0.672, -0.197, -1.868)
C9: at (-1.696, -0.210, -2.918)
O10: at (-2.868, -0.002, -2.733)
O11: at (-1.177, -0.484, -4.131)
S12: at (-1.143, 0.127, -0.256)
H13: at (-0.810, 0.799, 4.338)
H14: at (0.824, 1.419, 3.974)
H15: at (0.584, -0.315, 4.249)
H16: at (2.402, -0.448, -0.591)
H17: at (1.154, -0.633, -2.934)
H18: at (-1.921, -0.471, -4.746)

Bonds of each atom but hydrogen, with their lengths:
C1: O2 1.433, H13 1.083, H14 1.086, H15 1.087
O2: C1 1.433, C3 1.340
C3: O2 1.340, O4 1.205, C5 1.473
O4: C3 1.205
C5: C3 1.473, C6 1.375, S12 1.711
C6: C5 1.375, C7 1.409, H16 1.079
C7: C6 1.409, C8 1.376, H17 1.077
C8: C7 1.376, C9 1.467, S12 1.710
C9: C8 1.467, O10 1.205, O11 1.348
O10: C9 1.205
O11: C9 1.348, H18 0.965
S12: C5 1.711, C8 1.710

Double bonds: C3=O4, C9=O10
Aromatic bonds: C5:C6, C5:S12, C6:C7, C7:C8, C8:S12

SMILES: COC(=O)c1ccc(C(=O)O)s1


O1: at (1.387, -2.290, -0.379)
C2: at (1.379, -1.807, -1.482)
O3: at (2.506, -1.412, -2.108)
C4: at (0.153, -1.520, -2.301)
C5: at (-0.206, -0.056, -2.188)
C6: at (-1.643, 0.355, -2.215)
C7: at (-0.871, 0.426, -0.918)
C8: at (-0.522, 1.747, -0.377)
C9: at (-0.210, 2.033, 0.897)
C10: at (-0.094, 1.098, 1.998)
C11: at (0.181, -0.233, 2.126)
C12: at (0.185, -0.512, 3.528)
C13: at (-0.078, 0.664, 4.148)
O14: at (-0.246, 1.657, 3.240)
H15: at (3.233, -1.580, -1.493)
H16: at (0.336, -1.788, -3.341)
H17: at (-0.655, -2.134, -1.908)
H18: at (0.504, 0.626, -2.635)
H19: at (-2.388, -0.423, -2.309)
H20: at (-1.894, 1.290, -2.693)
H21: at (-1.093, -0.342, -0.191)
H22: at (-0.534, 2.568, -1.085)
H23: at (-0.029, 3.066, 1.164)
H24: at (0.401, -0.927, 1.334)
H25: at (0.369, -1.458, 4.004)
H26: at (-0.175, 0.949, 5.179)

Bonds of each atom but hydrogen, with their lengths:
O1: C2 1.204
C2: O1 1.204, O3 1.348, C4 1.502
O3: C2 1.348, H15 0.967
C4: C2 1.502, C5 1.512, H16 1.089, H17 1.088
C5: C4 1.512, C6 1.495, C7 1.512, H18 1.081
C6: C5 1.495, C7 1.511, H19 1.081, H20 1.080
C7: C5 1.512, C6 1.511, C8 1.470, H21 1.081
C8: C7 1.470, C9 1.342, H22 1.084
C9: C8 1.342, C10 1.449, H23 1.082
C10: C9 1.449, C11 1.365, O14 1.370
C11: C10 1.365, C12 1.429, H24 1.076
C12: C11 1.429, C13 1.355, H25 1.075
C13: C12 1.355, O14 1.356, H26 1.074
O14: C10 1.370, C13 1.356

Double bonds: O1=C2, C8=C9
Aromatic bonds: C10:C11, C10:O14, C11:C12, C12:C13, C13:O14

SMILES: O=C(O)C[C@H]1C[C@@H]1/C=C\c1ccco1